# Reaction energies, calculated (isolated molecules, 298.15 K, machine-learned potential, ±0.7 kcal/mol)

reaction: heat of reaction (kcal/mol); ΔG (kcal/mol)
C#CCC(=O)CC(=O)CC=C + hydrogen bromide, Br → C#CCC(=O)CC(=O)CC(C)Br: -20.0; -8.8
O=C(COC(F)(F)F)CC(O)CCl + methane, C → CCC(O)CCl + O=CCOC(F)(F)F: 10.4; 6.7